Enthalpies of homolysis, calculated (gas phase, 298.15 K, machine-learned potential, ±0.6 kcal/mol)

**CC(=O)Nc1ccc2ccc(C=O)nc2c1**

bond  radicals formed                                      enthalpy of homolysis (kcal/mol)
C-H   CC(=O)Nc1[c]c2nc(C=O)ccc2cc1 + hydrogen atom, [H]    115.6
C-H   CC(=O)Nc1ccc2c[c]c(C=O)nc2c1 + hydrogen atom, [H]    115.5
C-H   CC(=O)Nc1[c]cc2ccc(C=O)nc2c1 + hydrogen atom, [H]    113.3
C-H   CC(=O)Nc1c[c]c2ccc(C=O)nc2c1 + hydrogen atom, [H]    113.1
C-H   CC(=O)Nc1ccc2[c]cc(C=O)nc2c1 + hydrogen atom, [H]    112.6
C-N   CC([NH])=O + O=Cc1ccc2cc[c]cc2n1                     110.3
C-H   [CH2]C(=O)Nc1ccc2ccc(C=O)nc2c1 + hydrogen atom, [H]  98.0
N-H   CC(=O)[N]c1ccc2ccc(C=O)nc2c1 + hydrogen atom, [H]    96.8
C-H   CC(=O)Nc1ccc2ccc([C]=O)nc2c1 + hydrogen atom, [H]    93.4
C-C   CC(=O)Nc1ccc2cc[c]nc2c1 + formyl radical, [CH]=O     93.1
C-C   methyl radical, [CH3] + O=[C]Nc1ccc2ccc(C=O)nc2c1    88.4
C-N   acetyl radical, C[C]=O + [NH]c1ccc2ccc(C=O)nc2c1     82.9

**CC(=O)Nc1ccc2ccc(CO)cc2n1**

bond  radicals formed                                        enthalpy of homolysis (kcal/mol)
C-H   CC(=O)Nc1ccc2ccc(CO)[c]c2n1 + hydrogen atom, [H]       114.8
C-H   CC(=O)Nc1[c]cc2ccc(CO)cc2n1 + hydrogen atom, [H]       114.0
C-H   CC(=O)Nc1ccc2c[c]c(CO)cc2n1 + hydrogen atom, [H]       114.0
C-H   CC(=O)Nc1ccc2[c]cc(CO)cc2n1 + hydrogen atom, [H]       112.8
C-H   CC(=O)Nc1c[c]c2ccc(CO)cc2n1 + hydrogen atom, [H]       112.8
C-N   CC([NH])=O + OCc1ccc2cc[c]nc2c1                        110.2
O-H   CC(=O)Nc1ccc2ccc(C[O])cc2n1 + hydrogen atom, [H]       105.5
N-H   CC(=O)[N]c1ccc2ccc(CO)cc2n1 + hydrogen atom, [H]       104.4
C-C   CC(=O)Nc1ccc2cc[c]cc2n1 + [CH2]O                       99.6
C-H   [CH2]C(=O)Nc1ccc2ccc(CO)cc2n1 + hydrogen atom, [H]     97.9
C-C   methyl radical, [CH3] + O=[C]Nc1ccc2ccc(CO)cc2n1       88.5
C-N   acetyl radical, C[C]=O + [NH]c1ccc2ccc(CO)cc2n1        87.2
C-H   CC(=O)Nc1ccc2ccc([CH]O)cc2n1 + hydrogen atom, [H]      82.4
C-O   [CH2]c1ccc2ccc(NC(C)=O)nc2c1 + hydroxyl radical, [OH]  80.9